**Bond dissociation enthalpies (calculated, isolated molecules, 298.15 K, some bonds left out, machine-learned potential, ±0.6 kcal/mol)**

**CC(=O)CC=CC(=O)OCC(N)=O**

bond: radicals formed | bond dissociation enthalpy (kcal/mol)
C-C: methyl radical, [CH3] + NC(=O)COC(=O)C=CC[C]=O | 86.5
C-C: acetyl radical, C[C]=O + [CH2]C=CC(=O)OCC(N)=O | 68.1
C-C: [CH2]C(C)=O + [CH]=CC(=O)OCC(N)=O | 99.0
C-C: [CH]=CCC(C)=O + NC(=O)CO[C]=O | 108.1
C-O: CC(=O)CC=C[C]=O + NC(=O)C[O] | 99.2
C-O: CC(=O)CC=CC([O])=O + [CH2]C(N)=O | 86.6
C-C: [CH2]OC(=O)C=CCC(C)=O + N[C]=O | 87.4
C-N: CC(=O)CC=CC(=O)OC[C]=O + amino radical, [NH2] | 101.8
C-H: [CH2]C(=O)CC=CC(=O)OCC(N)=O + hydrogen atom, [H] | 98.1
C-H: CC(=O)[CH]C=CC(=O)OCC(N)=O + hydrogen atom, [H] | 82.2
C-H: CC(=O)C[C]=CC(=O)OCC(N)=O + hydrogen atom, [H] | 108.6
C-H: CC(=O)CC=[C]C(=O)OCC(N)=O + hydrogen atom, [H] | 111.9
C-H: CC(=O)CC=CC(=O)O[CH]C(N)=O + hydrogen atom, [H] | 94.3
N-H: CC(=O)CC=CC(=O)OCC([NH])=O + hydrogen atom, [H] | 115.8

**CSCSc1ccccc1S(=O)(=O)c1nnno1**

C-S: methyl radical, [CH3] + O=S(=O)(c1nnno1)c1ccccc1SC[S] | 75.3
C-S: C[S] + [CH2]Sc1ccccc1S(=O)(=O)c1nnno1 | 68.5
C-S: [CH2]SC + O=S(=O)(c1nnno1)c1ccccc1[S] | 64.0
C-S: CSC[S] + O=S(=O)(c1[c]cccc1)c1nnno1 | 88.9
C-S: CSCSc1[c]cccc1 + O=[S](=O)c1nnno1 | 88.3
C-H: [CH2]SCSc1ccccc1S(=O)(=O)c1nnno1 + hydrogen atom, [H] | 94.4
C-H: CS[CH]Sc1ccccc1S(=O)(=O)c1nnno1 + hydrogen atom, [H] | 89.9
C-H: CSCSc1[c]cccc1S(=O)(=O)c1nnno1 + hydrogen atom, [H] | 114.0
C-H: CSCSc1c[c]ccc1S(=O)(=O)c1nnno1 + hydrogen atom, [H] | 113.2
C-H: CSCSc1cc[c]cc1S(=O)(=O)c1nnno1 + hydrogen atom, [H] | 113.8
C-H: CSCSc1ccc[c]c1S(=O)(=O)c1nnno1 + hydrogen atom, [H] | 115.3

**CS(=O)(=O)c1ccccc1NC1CCNCC1**

C-S: methyl radical, [CH3] + O=[S](=O)c1ccccc1NC1CCNCC1 | 71.9
C-S: C[S](=O)=O + [c]1ccccc1NC1CCNCC1 | 87.1
C-N: CS(=O)(=O)c1[c]cccc1 + [NH]C1CCNCC1 | 106.5
C-N: CS(=O)(=O)c1ccccc1[NH] + [CH]1CCNCC1 | 79.2
C-H: [CH2]S(=O)(=O)c1ccccc1NC1CCNCC1 + hydrogen atom, [H] | 103.8
C-H: CS(=O)(=O)c1[c]cccc1NC1CCNCC1 + hydrogen atom, [H] | 114.3
C-H: CS(=O)(=O)c1c[c]ccc1NC1CCNCC1 + hydrogen atom, [H] | 113.8
C-H: CS(=O)(=O)c1cc[c]cc1NC1CCNCC1 + hydrogen atom, [H] | 112.3
C-H: CS(=O)(=O)c1ccc[c]c1NC1CCNCC1 + hydrogen atom, [H] | 111.8
N-H: CS(=O)(=O)c1ccccc1[N]C1CCNCC1 + hydrogen atom, [H] | 94.2
C-H: CS(=O)(=O)c1ccccc1N[C]1CCNCC1 + hydrogen atom, [H] | 95.2
C-H: CS(=O)(=O)c1ccccc1NC1[CH]CNCC1 + hydrogen atom, [H] | 99.9
N-H: CS(=O)(=O)c1ccccc1NC1CC[N]CC1 + hydrogen atom, [H] | 95.4